Distorted molecules, calculated positions (Å), relaxed positions (Å), forces (eV/Å, ±0.009) and work on the way back, half of force times distance (eV). Atoms in the order of the SMILES, hydrogens last

## CN(C)[C@@H]1CC[C@@H](c2ccccc2)C1=O

atom x y z x0 y0 z0 Fx Fy Fz work
C1 -3.802 -0.275 0.487 -3.807 -0.248 0.457 -0.531 2.338 -2.064 0.064
N2 -2.838 -1.150 -0.220 -2.846 -1.167 -0.138 -1.404 0.514 2.325 0.097
C3 -2.588 -2.188 0.761 -2.542 -2.254 0.780 -0.584 -1.248 1.548 0.042
C4 -1.673 -0.428 -0.712 -1.670 -0.497 -0.655 1.065 -3.290 2.224 0.178
C5 -0.897 -1.284 -1.704 -0.883 -1.270 -1.713 1.363 0.183 1.668 0.003
C6 0.466 -0.582 -1.694 0.474 -0.566 -1.728 0.356 0.803 -2.626 0.052
C7 0.829 -0.372 -0.269 0.789 -0.352 -0.246 -2.028 -2.344 0.850 0.027
C8 1.809 0.590 0.129 1.848 0.651 0.123 2.604 2.910 -1.821 0.145
C9 2.054 0.860 1.426 2.156 0.870 1.469 4.605 3.388 0.389 0.260
C10 3.179 1.831 1.842 3.130 1.791 1.831 -2.141 -1.229 -3.155 0.094
C11 3.884 2.543 0.871 3.819 2.505 0.855 -2.004 -1.710 -1.138 0.107
C12 3.527 2.283 -0.526 3.526 2.288 -0.485 0.277 0.054 1.485 0.030
C13 2.569 1.365 -0.906 2.546 1.368 -0.847 -0.237 -0.410 4.579 0.137
C14 -0.552 -0.177 0.357 -0.595 -0.093 0.367 -1.958 3.415 3.309 0.202
O15 -0.807 0.309 1.509 -0.814 0.313 1.482 1.076 -2.026 -3.752 0.043
H16 -4.079 0.556 -0.291 -4.054 0.530 -0.264 0.213 -1.266 1.521 0.040
H17 -3.425 0.248 1.400 -3.434 0.225 1.372 -0.019 -0.616 -0.613 0.016
H18 -4.722 -0.829 0.723 -4.718 -0.797 0.691 0.443 0.102 -0.116 0.004
H19 -2.183 -1.914 1.819 -2.142 -1.904 1.739 -0.608 0.133 -1.805 0.060
H20 -3.529 -2.815 0.954 -3.454 -2.815 0.972 1.100 1.156 -0.407 0.038
H21 -1.914 -2.870 0.322 -1.822 -2.937 0.330 1.031 -0.997 -0.241 0.080
H22 -2.059 0.472 -1.076 -2.001 0.443 -1.110 -0.046 1.566 -0.897 -0.009
H23 -1.357 -1.236 -2.615 -1.386 -1.264 -2.677 -0.984 -0.150 -2.444 0.092
H24 -0.801 -2.354 -1.391 -0.761 -2.310 -1.406 -0.206 0.940 -0.031 0.017
H25 1.250 -1.081 -2.275 1.247 -1.130 -2.245 -0.186 -0.219 0.252 0.009
H26 0.358 0.402 -2.250 0.375 0.400 -2.229 -0.076 -0.820 0.804 0.009
H27 1.093 -1.372 0.131 1.074 -1.326 0.176 0.192 0.168 -0.093 0.000
H28 1.641 0.361 2.213 1.617 0.327 2.231 -1.393 -1.273 1.732 0.054
H29 3.334 1.986 2.864 3.352 1.951 2.877 0.247 0.107 1.341 0.009
H30 4.643 3.269 1.076 4.578 3.222 1.137 0.227 0.136 0.263 -0.003
H31 4.081 2.852 -1.251 4.058 2.832 -1.252 -0.017 -0.009 -0.412 0.000
H32 2.349 1.157 -1.875 2.338 1.209 -1.895 -0.377 -0.305 -2.672 0.021

Sum of the work: 1.920 eV. Energy above the relaxed shape: 2.003 eV

## OCSSC[C@@H]1CO1

atom x y z x0 y0 z0 Fx Fy Fz work
O1 1.005 -1.633 1.394 0.995 -1.651 1.399 -0.148 -0.362 0.737 0.006
C2 0.095 -1.050 2.259 0.130 -1.034 2.290 2.901 1.083 1.279 0.079
S3 0.298 0.813 2.369 0.284 0.784 2.391 0.058 -0.741 0.392 0.015
S4 -0.816 1.455 0.837 -0.822 1.440 0.817 -0.033 0.296 -0.700 0.005
C5 0.364 1.572 -0.574 0.353 1.547 -0.566 -0.346 -0.856 0.219 0.013
C6 0.207 0.472 -1.629 0.233 0.471 -1.613 1.990 0.855 0.580 0.030
C7 -0.940 -0.326 -1.863 -0.966 -0.338 -1.814 -2.022 -0.080 3.528 0.113
O8 0.217 -0.906 -1.195 0.199 -0.888 -1.177 -0.361 0.505 -0.295 0.005
H9 0.736 -1.453 0.502 0.692 -1.452 0.501 -0.318 0.193 -0.922 0.008
H10 -0.917 -1.200 2.090 -0.921 -1.244 2.081 -1.870 -0.527 -0.631 0.018
H11 0.387 -1.372 3.273 0.378 -1.376 3.294 -0.332 0.082 -0.375 -0.003
H12 1.379 1.583 -0.138 1.356 1.552 -0.140 -0.475 -0.060 -0.342 0.007
H13 0.157 2.519 -1.052 0.185 2.511 -1.045 0.058 0.318 -0.138 -0.001
H14 0.899 0.612 -2.452 0.881 0.623 -2.471 -0.071 0.105 -0.136 0.003
H15 -1.172 -0.746 -2.771 -1.171 -0.751 -2.793 -0.295 -0.746 -2.037 0.024
H16 -1.820 -0.213 -1.141 -1.809 -0.196 -1.152 1.267 -0.066 -1.161 0.013

Sum of the work: 0.335 eV. Energy above the relaxed shape: 0.333 eV